Electron affinities of radicals (computed, isolated molecules, 298.15 K, from a machine-learned potential, ±0.5 kcal/mol)

{"radical": "O=CC1=Cc2cccc([N+](=O)[O-])c2[N]1", "anion": "O=Cc1cc2cccc([N+](=O)[O-])c2[n-]1", "electron_affinity_kcal_per_mol": 83.2}
{"radical": "[NH]Cc1cccc2ccc(C3CC3)cc12", "anion": "[NH-]Cc1cccc2ccc(C3CC3)cc12", "electron_affinity_kcal_per_mol": 26.0}
{"radical": "[C]#COc1cnc(O)s1", "anion": "[C-]#COc1cnc(O)s1", "electron_affinity_kcal_per_mol": 74.7}
{"radical": "C#COc1cnc([O])s1", "anion": "C#COc1cnc([O-])s1", "electron_affinity_kcal_per_mol": 64.2}